## Reaction energies, computed (gas phase, 298.15 K, machine-learned potential, ±2 kJ/mol)

reaction	reaction enthalpy (kJ/mol)
CN1CCC(F)C1Cl + Cl ⇌ CN1CCC(F)C1 + ClCl	151
CN1CC(N)C(Cl)C1 + Cl ⇌ CN1CCC(N)C1 + ClCl	125
CN1CC(O)C(Cl)C1 + Cl ⇌ CN1CCC(O)C1 + ClCl	125
CN1CCC(S)C1Cl + Cl ⇌ CN1CCC(S)C1 + ClCl	152